Computed conformers (gas phase, atoms numbered as in the SMILES, hydrogens last, from a machine-learned potential, ±0.1 kcal/mol):

C=C(C)C[P@H]C(=O)O:

conformer	shape	energy above the lowest (kcal/mol)
1	C1-C2-C4-P5 -100°; C2-C4-P5-C6 67°; C4-P5-C6-O7 41°; P5-C6-O8-H17 -174°	0.00
2	C1-C2-C4-P5 -104°; C2-C4-P5-C6 179°; C4-P5-C6-O7 35°; P5-C6-O8-H17 -175°	0.56
3	C1-C2-C4-P5 -113°; C2-C4-P5-C6 -104°; C4-P5-C6-O7 25°; P5-C6-O8-H17 -177°	1.13
4	C1-C2-C4-P5 110°; C2-C4-P5-C6 73°; C4-P5-C6-O7 -140°; P5-C6-O8-H17 174°	1.20
5	C1-C2-C4-P5 104°; C2-C4-P5-C6 167°; C4-P5-C6-O7 -144°; P5-C6-O8-H17 175°	2.13

C=C(C)C[P@H]C(C)(C)C:

conformer	shape	energy above the lowest (kcal/mol)
1	C1-C2-C4-P5 124°; C2-C4-P5-C6 -75°; C4-P5-C6-C7 -39°	0.00
2	C1-C2-C4-P5 -101°; C2-C4-P5-C6 178°; C4-P5-C6-C7 -46°	0.03
3	C1-C2-C4-P5 103°; C2-C4-P5-C6 169°; C4-P5-C6-C7 -52°	0.79
4	C1-C2-C4-P5 -53°; C2-C4-P5-C6 -78°; C4-P5-C6-C7 -163°	1.83

C=C(C)C[P@H]Cl:

conformer	shape	energy above the lowest (kcal/mol)
1	C1-C2-C4-P5 -92°; C2-C4-P5-Cl6 176°	0.00
2	C1-C2-C4-P5 104°; C2-C4-P5-Cl6 -79°	0.19
3	C1-C2-C4-P5 109°; C2-C4-P5-Cl6 81°	1.17

C=C(C)C[P@H][S@](C)=O:

conformer	shape	energy above the lowest (kcal/mol)
1	C1-C2-C4-P5 109°; C2-C4-P5-S6 -93°; C4-P5-S6-C7 93°	0.00
2	C1-C2-C4-P5 -103°; C2-C4-P5-S6 153°; C4-P5-S6-C7 80°	1.16
3	C1-C2-C4-P5 -51°; C2-C4-P5-S6 -84°; C4-P5-S6-C7 91°	1.20
4	C1-C2-C4-P5 -98°; C2-C4-P5-S6 62°; C4-P5-S6-C7 169°	1.99
5	C1-C2-C4-P5 -103°; C2-C4-P5-S6 178°; C4-P5-S6-C7 179°	2.87